Computed conformers (isolated molecules, atoms numbered as in the SMILES, hydrogens last, machine-learned potential, ±0.4 kJ/mol)

C=C(CO/C=C/N(C)C)C1CCC1

conformer	shape	energy above the lowest (kJ/mol)
1	C1-C2-C3-O4 142°; C2-C3-O4-C5 -72°; C3-O4-C5-C6 -1°; C5-C6-N7-C8 -135°; C1-C2-C10-C11 12°	0.0
2	C1-C2-C3-O4 -128°; C2-C3-O4-C5 -176°; C3-O4-C5-C6 1°; C5-C6-N7-C8 135°; C1-C2-C10-C11 -13°	0.1
3	C1-C2-C3-O4 -5°; C2-C3-O4-C5 -82°; C3-O4-C5-C6 8°; C5-C6-N7-C8 -135°; C1-C2-C10-C11 8°	2.9
4	C1-C2-C3-O4 -123°; C2-C3-O4-C5 69°; C3-O4-C5-C6 141°; C5-C6-N7-C8 -138°; C1-C2-C10-C11 3°	3.2
5	C1-C2-C3-O4 5°; C2-C3-O4-C5 -178°; C3-O4-C5-C6 -4°; C5-C6-N7-C8 -5°; C1-C2-C10-C11 -96°	6.8

C=C(CO/C=C\N(C)C)C1CCC1

conformer	shape	energy above the lowest (kJ/mol)
1	C1-C2-C3-O4 -134°; C2-C3-O4-C5 66°; C3-O4-C5-C6 -162°; C5-C6-N7-C8 32°; C1-C2-C10-C11 -122°	0.0
2	C1-C2-C3-O4 125°; C2-C3-O4-C5 175°; C3-O4-C5-C6 -151°; C5-C6-N7-C8 17°; C1-C2-C10-C11 13°	2.7
3	C1-C2-C3-O4 -127°; C2-C3-O4-C5 -176°; C3-O4-C5-C6 153°; C5-C6-N7-C8 -154°; C1-C2-C10-C11 -120°	2.7
4	C1-C2-C3-O4 -127°; C2-C3-O4-C5 -172°; C3-O4-C5-C6 -151°; C5-C6-N7-C8 22°; C1-C2-C10-C11 -119°	3.5
5	C1-C2-C3-O4 -124°; C2-C3-O4-C5 -171°; C3-O4-C5-C6 166°; C5-C6-N7-C8 -176°; C1-C2-C10-C11 104°	8.0

O=C(O)Cc1ccc(C(F)F)[nH]1

conformer	shape	energy above the lowest (kJ/mol)
1	O1-C2-O3-H13 -1°; O1-C2-C4-C5 -35°; C2-C4-C5-C6 -147°; C7-C8-C9-F10 122°; hydrogen bond N12-H···O1 2.16 Å	0.0
2	O1-C2-O3-H13 0°; O1-C2-C4-C5 1°; C2-C4-C5-C6 179°; C7-C8-C9-F10 -112°; hydrogen bond N12-H···O1 2.04 Å	1.9
3	O1-C2-O3-H13 2°; O1-C2-C4-C5 -114°; C2-C4-C5-C6 123°; C7-C8-C9-F10 -124°	4.8

CN(N)C(=O)O

conformer	shape	energy above the lowest (kJ/mol)
1	C1-N2-N3-H10 118°; C1-N2-C4-O5 -169°; N2-C4-O6-H12 178°	0.0
2	C1-N2-N3-H10 118°; C1-N2-C4-O5 5°; N2-C4-O6-H12 -179°	2.4
3	C1-N2-N3-H10 71°; C1-N2-C4-O5 -15°; N2-C4-O6-H12 -4°	3.5
4	C1-N2-N3-H10 -106°; C1-N2-C4-O5 -11°; N2-C4-O6-H12 1°	31.6